Enthalpies of isomers (computed, isolated molecules, 298.15 K)

C9H14F3NO (±1 kJ/mol)

isomer	ΔH relative to the lowest isomer listed (kJ/mol)
FC(F)(F)O[C@H]1C[C@H]2CCC[C@H]2CN1	12.8
FC(F)(F)O[C@H]1C[C@@H]2CCC[C@@H]2CN1	0.0
FC(F)(F)O[C@H]1C[C@H]2CCC[C@@H]2CN1	20.9
FC(F)(F)O[C@H]1C[C@@H]2CCC[C@H]2CN1	20.2

C3H5ClO (±0.6 kJ/mol)

isomer	ΔH relative to the lowest isomer listed (kJ/mol)
C/C(Cl)=C/O	0.0
C/C(Cl)=C\O	17.1

C12H11NO2 (±1 kJ/mol)

isomer	ΔH relative to the lowest isomer listed (kJ/mol)
C#CC/C(O)=C\C(=O)Cc1ccncc1	34.5
C#CC/C(O)=C/C(=O)Cc1ccncc1	0.0

C8H9NOS (±0.9 kJ/mol)

isomer	ΔH relative to the lowest isomer listed (kJ/mol)
S[N@]1C[C@H]1Oc1ccccc1	0.0
S[N@]1C[C@@H]1Oc1ccccc1	4.5

C8H13N3O2S (±3 kJ/mol)

isomer	ΔH relative to the lowest isomer listed (kJ/mol)
CC(=O)N(CN)[C@H](O)Cc1ccsn1	0.0
O=S(=O)(c1nnc[nH]1)C1CCCCC1	96.7
O=S(=O)(Nc1c[nH]cn1)C1CCCC1	30.4
NCNS(=O)(=O)c1cccc(CN)c1	66.4

C5H10N2O2S (±0.8 kJ/mol)

isomer	ΔH relative to the lowest isomer listed (kJ/mol)
C[S@](=O)[C@@H]1C(=O)N[C@H]1CN	1.8
C[S@](=O)[C@H]1C(=O)N[C@H]1CN	9.4
C[S@](=O)[C@H]1C(=O)N[C@@H]1CN	4.9
C[S@](=O)[C@@H]1C(=O)N[C@@H]1CN	0.0

C4H8BFO2 (±1.5 kJ/mol)

isomer	ΔH relative to the lowest isomer listed (kJ/mol)
OB(O)[C@H]1CC[C@H]1F	9.5
C/C(=C/CF)B(O)O	0.0
OB(O)[C@H]1C[C@@H]1CF	22.6

C11H12N4O4S (±1.3 kJ/mol)

isomer	ΔH relative to the lowest isomer listed (kJ/mol)
N#C[C@]1(C(=O)Oc2cnccn2)CC[C@](O)(NO)CS1	9.6
N#C[C@]1(C(=O)Oc2cnccn2)CC[C@@](O)(NO)CS1	0.0